Computed reaction energies (gas phase, 298.15 K, from a machine-learned potential, ±0.7 kcal/mol):

{"reaction": "COC(=O)CNS(=O)(=O)CO + C = CNS(=O)(=O)CO + COC(C)=O", "type": "exchange of groups with methane", "delta_h_kcal_per_mol": 4.3, "delta_g_kcal_per_mol": 0.4}
{"reaction": "COC(=O)CNS(=O)(=O)CO + O = CO + O=C(O)CNS(=O)(=O)CO", "type": "hydrolysis of the C(=O)-O bond", "delta_h_kcal_per_mol": 8.4, "delta_g_kcal_per_mol": 6.2}
{"reaction": "COC(=O)CNS(=O)(=O)CO + ClCl = COC(=O)C(Cl)NS(=O)(=O)CO + Cl", "type": "chlorination of a saturated carbon", "delta_h_kcal_per_mol": -24.4, "delta_g_kcal_per_mol": -24.6}
{"reaction": "COC(=O)CNS(=O)(=O)CO + ClCl = COC(=O)CNS(=O)(=O)C(O)Cl + Cl", "type": "chlorination of a saturated carbon", "delta_h_kcal_per_mol": -26.6, "delta_g_kcal_per_mol": -26.5}
{"reaction": "CSC1C=CC=C1 + C=C = CSC1C2C=CC1CC2", "type": "Diels-Alder reaction with ethylene", "delta_h_kcal_per_mol": -26.1, "delta_g_kcal_per_mol": -12.1}
{"reaction": "CSC1C=CC=C1 + OO = CS(=O)C1C=CC=C1 + O", "type": "oxidation of the sulfur atom with hydrogen peroxide", "delta_h_kcal_per_mol": -52.3, "delta_g_kcal_per_mol": -50.8}
{"reaction": "CSC1C=CC=C1 + [H][H] = CSC1C=CCC1", "type": "hydrogenation of the C=C bond", "delta_h_kcal_per_mol": -25.4, "delta_g_kcal_per_mol": -16.1}
{"reaction": "CSC1C=CC=C1 + Cl = CSC1C=CCC1Cl", "type": "addition of hydrogen chloride to the C=C bond", "delta_h_kcal_per_mol": -11.9, "delta_g_kcal_per_mol": -1.0}
{"reaction": "CC(=O)C1CCCC(C2CC2)O1 + [H][H] = CC(O)C1CCCC(C2CC2)O1", "type": "hydrogenation of the C=O bond", "delta_h_kcal_per_mol": -16.4, "delta_g_kcal_per_mol": -7.0}
{"reaction": "CC(=O)C1CCCC(C2CC2)O1 + O = CC(O)(O)C1CCCC(C2CC2)O1", "type": "hydration of the carbonyl group", "delta_h_kcal_per_mol": -6.5, "delta_g_kcal_per_mol": 5.8}
{"reaction": "CC(=O)C1CCCC(C2CC2)O1 + [H][H] = CC(=O)C1CCCC(C(C)C)O1", "type": "opening of the three-membered ring with hydrogen", "delta_h_kcal_per_mol": -37.3, "delta_g_kcal_per_mol": -29.2}
{"reaction": "CC(=O)C1CCCC(C2CC2)O1 + NO = CC(=NO)C1CCCC(C2CC2)O1 + O", "type": "oxime formation", "delta_h_kcal_per_mol": -10.9, "delta_g_kcal_per_mol": -9.5}